## Isomers, calculated (gas phase, 298.15 K, ±0.3 kcal/mol)

### C4H6O

isomer: ΔH relative to the lowest isomer listed (kcal/mol)
- C#CCOC (methoxymethylacetylene): 0.0
- CC#COC: 2.5

### C13H22ClF2N3O

- CC(=O)[C@@H]1NCC[C@@H]1N(C)[C@H]1CC[C@H](C(F)F)N[C@H]1Cl: 0.0
- CC(=O)[C@@H]1NCC[C@@H]1N(C)[C@H]1CC[C@H](C(F)F)N[C@@H]1Cl: 2.4
- CC(=O)[C@@H]1NCC[C@@H]1N(C)[C@@H]1CC[C@@H](C(F)F)N[C@@H]1Cl: 4.3

### C6H10O3

- CC[C@@H]1C[C@H](O)C(=O)O1: 0.0
- CC[C@@H]1C[C@@H](O)C(=O)O1: 0.9

### C17H23N3O2S

- C#C[C@@]12CNCC[C@@H]1[C@H](N)CC[C@H]2S(=O)(=O)Nc1ccccc1: 0.0
- C#C[C@@]12CNCC[C@H]1[C@@H](N)CC[C@@H]2S(=O)(=O)Nc1ccccc1: 0.7
- C#C[C@@]12CNCC[C@@H]1[C@@H](N)CC[C@H]2S(=O)(=O)Nc1ccccc1: 1.9
- C#C[C@@]12CNCC[C@@H]1[C@H](N)CC[C@@H]2S(=O)(=O)Nc1ccccc1: 5.3